Reaction enthalpies from bond strengths (calculated, isolated molecules, 298.15 K, bond dissociation enthalpies in kJ/mol, from a machine-learned potential, ±2 kJ/mol):

C#CCSCC(F)(F)F + BrBr (bromine) → FC(F)(F)CSCBr + C#CBr (bromoacetylene); broken C-C in C#CCSCC(F)(F)F 494, Br-Br in BrBr (bromine) 192; formed C-Br in FC(F)(F)CSCBr 266, C-Br in C#CBr (bromoacetylene) 399; ΔH 686 - 665 = 21 kJ/mol

C#CCSCCO + [H][H] (hydrogen) → OCCS + C#CC (propyne); broken S-C in C#CCSCCO 259, H-H in [H][H] (hydrogen) 435; formed S-H in OCCS 365, C-H in C#CC (propyne) 383; ΔH 694 - 748 = -54 kJ/mol